Calculated positions (Å), relaxed molecules. Atoms in the order of the SMILES, hydrogens last

Positions:
N1 -1.034 2.035 1.438
C2 -0.119 1.200 0.921
C3 -0.284 0.457 -0.213
C4 -1.519 0.537 -0.951
O5 -2.483 1.244 -0.657
C6 0.802 -0.424 -0.724
C7 0.604 -1.918 -0.737
C8 1.579 -1.298 0.223
H9 -1.914 2.123 0.948
H10 -0.852 2.530 2.287
H11 0.813 1.128 1.469
H12 -1.577 -0.105 -1.847
H13 1.373 -0.037 -1.559
H14 -0.322 -2.291 -0.327
H15 0.998 -2.476 -1.573
H16 1.299 -1.272 1.265
H17 2.633 -1.434 0.036

Bonds of each atom but hydrogen, with their lengths:
N1: C2 1.342, H9 1.011, H10 0.999
C2: N1 1.342, C3 1.366, H11 1.084
C3: C2 1.366, C4 1.441, C6 1.489
C4: C3 1.441, O5 1.231, H12 1.104
O5: C4 1.231
C6: C3 1.489, C7 1.507, C8 1.505, H13 1.083
C7: C6 1.507, C8 1.502, H14 1.079, H15 1.080
C8: C6 1.505, C7 1.502, H16 1.079, H17 1.079

Double bonds: C2=C3, C4=O5

SMILES: N/C=C(\C=O)C1CC1

---

Positions:
C1 -0.510 3.637 -2.885
C2 -0.038 2.427 -2.588
C3 -0.577 1.588 -1.477
C4 -1.277 0.350 -2.025
O5 -1.733 -0.525 -1.024
C6 -2.919 -0.077 -0.392
O7 0.536 1.141 -0.683
C8 0.359 1.124 0.658
O9 -0.624 1.555 1.209
C10 1.510 0.473 1.338
Si11 1.261 -1.400 1.521
C12 2.688 -2.018 2.555
C13 -0.363 -1.705 2.379
C14 1.269 -2.203 -0.160
H15 -1.298 4.088 -2.297
H16 -0.121 4.204 -3.718
H17 0.759 1.987 -3.176
H18 -1.247 2.170 -0.846
H19 -0.563 -0.215 -2.625
H20 -2.103 0.669 -2.672
H21 -2.741 0.818 0.205
H22 -3.698 0.120 -1.134
H23 -3.247 -0.879 0.264
H24 1.604 0.899 2.337
H25 2.428 0.645 0.776
H26 2.627 -3.098 2.695
H27 2.691 -1.553 3.541
H28 3.644 -1.799 2.078
H29 -0.401 -1.210 3.350
H30 -0.526 -2.772 2.536
H31 -1.185 -1.321 1.775
H32 1.221 -3.288 -0.065
H33 0.402 -1.875 -0.735
H34 2.171 -1.953 -0.718

Bonds of each atom but hydrogen, with their lengths:
C1: C2 1.332, H15 1.082, H16 1.080
C2: C1 1.332, C3 1.493, H17 1.084
C3: C2 1.493, C4 1.524, O7 1.438, H18 1.089
C4: C3 1.524, O5 1.406, H19 1.090, H20 1.097
O5: C4 1.406, C6 1.417
C6: O5 1.417, H21 1.090, H22 1.094, H23 1.087
O7: C3 1.438, C8 1.353
C8: O7 1.353, O9 1.207, C10 1.487
O9: C8 1.207
C10: C8 1.487, Si11 1.898, H24 1.090, H25 1.090
Si11: C10 1.898, C12 1.867, C13 1.862, C14 1.863
C12: Si11 1.867, H26 1.091, H27 1.090, H28 1.091
C13: Si11 1.862, H29 1.091, H30 1.091, H31 1.090
C14: Si11 1.863, H32 1.090, H33 1.091, H34 1.090

Double bonds: C1=C2, C8=O9

SMILES: C=C[C@@H](COC)OC(=O)C[Si](C)(C)C

---

Positions:
C1 -1.408 -4.426 -1.609
C2 -1.063 -3.164 -1.314
C3 -1.781 -1.993 -1.771
C4 -1.460 -0.718 -1.469
N5 -0.370 -0.289 -0.731
C6 -0.433 1.010 -0.076
C7 -1.417 1.105 1.053
C8 -2.051 0.074 1.615
Si9 1.328 1.485 0.474
C10 1.247 3.036 1.511
C11 2.366 1.764 -1.048
C12 2.006 0.070 1.487
H13 -0.836 -5.265 -1.241
H14 -2.271 -4.638 -2.225
H15 -0.182 -3.012 -0.697
H16 -2.642 -2.150 -2.406
H17 -2.065 0.091 -1.856
H18 0.069 -1.006 -0.176
H19 -0.709 1.747 -0.841
H20 -1.589 2.105 1.439
H21 -2.729 0.226 2.442
H22 -1.926 -0.936 1.252
H23 0.693 2.869 2.435
H24 2.251 3.369 1.779
H25 0.763 3.851 0.970
H26 2.347 0.883 -1.691
H27 3.405 1.972 -0.785
H28 1.993 2.610 -1.628
H29 2.171 -0.822 0.880
H30 2.966 0.340 1.929
H31 1.326 -0.191 2.300

Bonds of each atom but hydrogen, with their lengths:
C1: C2 1.341, H13 1.080, H14 1.081
C2: C1 1.341, C3 1.448, H15 1.086
C3: C2 1.448, C4 1.349, H16 1.081
C4: C3 1.349, N5 1.384, H17 1.082
N5: C4 1.384, C6 1.456, H18 1.007
C6: N5 1.456, C7 1.501, Si9 1.905, H19 1.098
C7: C6 1.501, C8 1.334, H20 1.086
C8: C7 1.334, H21 1.080, H22 1.081
Si9: C6 1.905, C10 1.867, C11 1.863, C12 1.868
C10: Si9 1.867, H23 1.090, H24 1.091, H25 1.091
C11: Si9 1.863, H26 1.091, H27 1.092, H28 1.091
C12: Si9 1.868, H29 1.091, H30 1.091, H31 1.092

Double bonds: C1=C2, C3=C4, C7=C8

SMILES: C=C/C=C\N[C@@H](C=C)[Si](C)(C)C